## Computed conformers (gas phase, atoms numbered as in the SMILES, hydrogens last, machine-learned potential, ±0.1 kcal/mol)

### C[C@H](c1ccc2cc3ncncc3cc2c1)c1conn1

conformer: shape, relative energy (kcal/mol)
1: C1-C2-C3-C4 166°; C1-C2-C17-C18 113°, 0.00
2: C1-C2-C3-C4 -67°; C1-C2-C17-C18 -133°, 0.30
3: C1-C2-C3-C4 -67°; C1-C2-C17-C18 5°, 0.49
4: C1-C2-C3-C4 106°; C1-C2-C17-C18 -129°, 0.85

### C[C@H](c1ccc2cc3nnccc3cc2c1)C1CCNCC1

1: C1-C2-C3-C4 -61°; C1-C2-C17-C18 -179°; C2 on C17 equatorial, 0.00
2: C1-C2-C3-C4 -62°; C1-C2-C17-C18 180°; C2 on C17 equatorial, 0.84
3: C1-C2-C3-C4 -47°; C1-C2-C17-C18 66°; C2 on C17 equatorial, 1.29
4: C1-C2-C3-C4 139°; C1-C2-C17-C18 63°; C2 on C17 equatorial, 1.37
5: C1-C2-C3-C4 124°; C1-C2-C17-C18 -178°; C2 on C17 equatorial, 1.55

### C[C@H](c1ccc2ccccc2c1)C1CCCC1

1: C1-C2-C3-C4 -60°; C1-C2-C13-C14 -177°, 0.00
2: C1-C2-C3-C4 133°; C1-C2-C13-C14 -60°, 0.51
3: C1-C2-C3-C4 115°; C1-C2-C13-C14 -59°, 0.55
4: C1-C2-C3-C4 119°; C1-C2-C13-C14 -178°, 0.61
5: C1-C2-C3-C4 -45°; C1-C2-C13-C14 68°, 1.38

### C[C@H](c1ccc2ccccc2c1)c1[nH]cnc1F

1: C1-C2-C3-C4 -68°; C1-C2-C13-N14 168°, 0.00
2: C1-C2-C3-C4 -63°; C1-C2-C13-N14 162°, 0.02
3: C1-C2-C3-C4 93°; C1-C2-C13-N14 174°, 0.55

### C[C@H](c1ccc2ccccc2c1)c1cccc2c1CCCO2

1: C1-C2-C3-C4 84°; C1-C2-C13-C14 13°, 0.00
2: C1-C2-C3-C4 83°; C1-C2-C13-C14 21°, 0.01
3: C1-C2-C3-C4 -80°; C1-C2-C13-C14 12°, 0.07
4: C1-C2-C3-C4 -78°; C1-C2-C13-C14 15°, 0.12
5: C1-C2-C3-C4 -83°; C1-C2-C13-C14 21°, 0.27

### C[C@H](c1ccc2ccnnc2c1)[C@@]12CCCC[C@H]1S2

1: C1-C2-C3-C4 -69°; C1-C2-C13-C14 -176°; C2 on C13 axial; S19 on C13 equatorial; S19 on C18 equatorial, 0.00
2: C1-C2-C3-C4 111°; C1-C2-C13-C14 -176°; C2 on C13 axial; S19 on C13 equatorial; S19 on C18 equatorial, 1.38
3: C1-C2-C3-C4 -70°; C1-C2-C13-C14 -174°, 3.01
4: C1-C2-C3-C4 -46°; C1-C2-C13-C14 91°, 3.37
5: C1-C2-C3-C4 107°; C1-C2-C13-C14 -174°, 4.27